Computed isomers (gas phase, 298.15 K):

C10H14O (±0.9 kJ/mol)

isomer	ΔH relative to the lowest isomer listed (kJ/mol)
C#C[C@H]1C[C@@H]2CCOC[C@@H]2C1	0
C#C[C@@H]1C[C@@H]2CCOC[C@@H]2C1	1
C#C[C@H]1C[C@@H]2CCOC[C@H]2C1	4
C#C[C@H]1C[C@H]2CCOC[C@@H]2C1	4

C13H11NO4 (±1.2 kJ/mol)

isomer	ΔH relative to the lowest isomer listed (kJ/mol)
C=C/C=C(/C(C)=O)C(=O)c1ccc([N+](=O)[O-])cc1	0
C=C/C=C(\C(C)=O)C(=O)c1ccc([N+](=O)[O-])cc1	4

C6H5FO3 (±1.9 kJ/mol)

isomer	ΔH relative to the lowest isomer listed (kJ/mol)
O=C(O)c1ccc(CF)o1	0
O=C(O)Cc1ccc(F)o1	3
COC(=O)c1ccc(F)o1	47
CC(=O)Oc1ccc(F)o1	54
COC(=O)c1cocc1F	68
CC(=O)Oc1cocc1F	80
O=Cc1cc(F)oc1CO	94

C12H18N4S (±3 kJ/mol)

isomer	ΔH relative to the lowest isomer listed (kJ/mol)
CN([C@H]1CCCN1)[C@H]1SCCc2ncncc21	0
CCc1cnc(C[C@]23CC[C@H]2S[C@H](C)N3)nn1	83

C10H18O3Si (±1 kJ/mol)

isomer	ΔH relative to the lowest isomer listed (kJ/mol)
CC(=O)O[C@H]1CC[C@@H]([Si](C)(C)C)C1=O	0
CC(=O)O[C@H]1CC[C@H]([Si](C)(C)C)C1=O	0

C23H26 (±1.4 kJ/mol)

isomer	ΔH relative to the lowest isomer listed (kJ/mol)
C#C[C@H]1CCC[C@@H]1CCc1cccc(CCc2ccccc2)c1	0
C#C[C@H]1CCC[C@H]1CCc1cccc(CCc2ccccc2)c1	5

C15H20N8O (±1.4 kJ/mol)

isomer	ΔH relative to the lowest isomer listed (kJ/mol)
C=C(NC(=O)[C@H]1CC[C@@H]2Cc3n[nH]cc3[C@]2(CC)N1)c1nn[nH]n1	0
C=C(NC(=O)[C@H]1CC[C@H]2Cc3n[nH]cc3[C@@]2(CC)N1)c1nn[nH]n1	7
C=C(NC(=O)[C@H]1CC[C@@H]2Cc3n[nH]cc3[C@@]2(CC)N1)c1nn[nH]n1	23
C=C(NC(=O)[C@H]1CC[C@H]2Cc3n[nH]cc3[C@]2(CC)N1)c1nn[nH]n1	26

C15H26 (±3 kJ/mol)

isomer	ΔH relative to the lowest isomer listed (kJ/mol)
C1CCC[C@H]2[C@H](CC1)C[C@@H]1CCCC[C@@H]12	0
C1CC[C@H]2CCCC[C@]23CCC[C@@H]3CC1	18
C1CC[C@H]2CCCC[C@H]3CCC[C@]23CC1	28